# Computed conformers of COC(=O)[C@H]1C[C@@H]1C(=O)OC (gas phase, atoms numbered as in the SMILES, hydrogens last, ±0.004 eV)

{"conformer": "1", "shape": "C1-O2-C3-O4 0°; O2-C3-C5-C6 149°; C6-C7-C8-O9 -31°; C7-C8-O10-C11 180°", "energy_above_the_lowest_ev": 0.000}
{"conformer": "2", "shape": "C1-O2-C3-O4 1°; O2-C3-C5-C6 147°; C6-C7-C8-O9 -33°; C7-C8-O10-C11 -180°", "energy_above_the_lowest_ev": 0.000}